# Heats of reaction (calculated, isolated molecules, 298.15 K, ±0.03 eV)

reaction                                                                               heat of reaction (eV)
COc1cc([N+](=O)[O-])c(CO)s1 + water (O) → COc1ccc(CO)s1 + nitric acid (O[N+](=O)[O-])  1.337
NC(=O)CNCC1CC1 → N#CCNCC1CC1 + water (O)                                               0.864